## Conformers, calculated (gas phase, atoms numbered as in the SMILES, hydrogens last, from a machine-learned potential, ±0.4 kJ/mol)

### NCC(=O)C(=O)S

conformer  shape                                                                    ΔE (kJ/mol)
1          H8-N1-C2-C3 57°; N1-C2-C3-O4 -1°; C2-C3-C5-O6 -1°; C3-C5-S7-H12 0°       0.0
2          H8-N1-C2-C3 58°; N1-C2-C3-O4 0°; C2-C3-C5-O6 0°; C3-C5-S7-H12 -180°      2.7
3          H8-N1-C2-C3 41°; N1-C2-C3-O4 -14°; C2-C3-C5-O6 0°; C3-C5-S7-H12 -1°      3.2
4          H8-N1-C2-C3 83°; N1-C2-C3-O4 122°; C2-C3-C5-O6 -10°; C3-C5-S7-H12 2°     7.2
5          H8-N1-C2-C3 161°; N1-C2-C3-O4 -126°; C2-C3-C5-O6 10°; C3-C5-S7-H12 179°  10.5

### NCC(=O)C(=O)[N+](=O)[O-]

conformer  shape                                                                        ΔE (kJ/mol)
1          H10-N1-C2-C3 146°; N1-C2-C3-O4 171°; C2-C3-C5-O6 -103°; C3-C5-N7-O8 -1°      0.0
2          H10-N1-C2-C3 -140°; N1-C2-C3-O4 -163°; C2-C3-C5-O6 -117°; C3-C5-N7-O8 -172°  0.6
3          H10-N1-C2-C3 59°; N1-C2-C3-O4 0°; C2-C3-C5-O6 1°; C3-C5-N7-O8 -91°           5.7
4          H10-N1-C2-C3 42°; N1-C2-C3-O4 -14°; C2-C3-C5-O6 -8°; C3-C5-N7-O8 97°         9.5